**Computed conformers (gas phase, atoms numbered as in the SMILES, hydrogens last, ±0.4 kJ/mol)**

CN(C)c1noc2c1C[C@@H](/N=N/c1ncns1)CS2:

conformer: shape | relative energy (kJ/mol)
1: C1-N2-C4-N5 -1°; C9-C10-N11-N12 -114°; N11-N12-C13-N14 179° | 0.0
2: C1-N2-C4-N5 133°; C9-C10-N11-N12 -145°; N11-N12-C13-N14 -176° | 9.1
3: C1-N2-C4-N5 -1°; C9-C10-N11-N12 -114°; N11-N12-C13-N14 13° | 12.2
4: C1-N2-C4-N5 132°; C9-C10-N11-N12 -114°; N11-N12-C13-N14 -17° | 12.2

C=CCC#CCN(C)C:

1: C1-C2-C3-C4 -1°; C5-C6-N7-C8 62° | 0.0
2: C1-C2-C3-C4 0°; C5-C6-N7-C8 62° | 0.2
3: C1-C2-C3-C4 0°; C5-C6-N7-C8 62° | 0.3
4: C1-C2-C3-C4 123°; C5-C6-N7-C8 63° | 3.3
5: C1-C2-C3-C4 124°; C5-C6-N7-C8 62° | 3.7